Relaxed molecules, calculated positions (Å). Atoms in the order of the SMILES, hydrogens last

CC#CC1=C[C@H](C(N)=O)C1:

Double bonds: C4=C5, C7=O9
Triple bond: C2#C3

C6 [C@H]: H15, C7, C10 anticlockwise seen from C5

atom x y z
C1 -3.020 -2.615 -1.398
C2 -2.006 -1.785 -0.760
C3 -1.174 -1.089 -0.223
C4 -0.162 -0.303 0.378
C5 -0.152 0.801 1.151
C6 1.355 0.845 1.275
C7 2.106 2.001 0.653
N8 1.449 2.651 -0.344
O9 3.232 2.302 1.001
C10 1.349 -0.447 0.380
H11 -2.596 -3.569 -1.709
H12 -3.420 -2.118 -2.280
H13 -3.842 -2.811 -0.713
H14 -0.935 1.428 1.553
H15 1.760 0.688 2.272
H16 1.947 3.349 -0.865
H17 0.549 2.341 -0.658
H18 1.729 -1.338 0.877
H19 1.833 -0.331 -0.588

Nc1ccc([C@H]2COC(=O)[C@@H]2CCl)cc1:

Double bond: C9=O10
Aromatic bonds: C2:C3, C2:C15, C3:C4, C4:C5, C5:C14, C14:C15

atom x y z
N1 1.084 -2.552 -3.490
C2 0.860 -1.852 -2.305
C3 1.342 -0.551 -2.146
C4 1.065 0.167 -0.993
C5 0.305 -0.384 0.040
C6 -0.036 0.391 1.281
C7 1.141 1.036 2.012
O8 0.577 2.111 2.784
C9 -0.613 2.486 2.262
O10 -1.262 3.388 2.700
C11 -0.936 1.605 1.066
C12 -2.415 1.355 0.891
Cl13 -3.098 0.392 2.231
C14 -0.174 -1.682 -0.128
C15 0.093 -2.409 -1.281
H16 1.913 -2.273 -3.989
H17 1.029 -3.552 -3.399
H18 1.932 -0.101 -2.934
H19 1.453 1.175 -0.906
H20 -0.543 -0.274 1.982
H21 1.641 0.361 2.700
H22 1.873 1.453 1.320
H23 -0.597 2.155 0.180
H24 -2.606 0.801 -0.023
H25 -2.956 2.297 0.880
H26 -0.772 -2.131 0.655
H27 -0.296 -3.412 -1.389

CN(C)c1ccc([C@H]2CO2)o1:

Aromatic bonds: C4:C5, C4:O11, C5:C6, C6:C7, C7:O11

atom x y z
C1 0.500 -2.702 0.243
N2 -0.579 -1.949 -0.379
C3 -1.891 -2.502 -0.118
C4 -0.521 -0.581 -0.214
C5 -1.471 0.369 0.023
C6 -0.781 1.624 -0.022
C7 0.524 1.349 -0.256
C8 1.737 2.159 -0.360
C9 1.758 3.530 0.142
O10 2.419 2.497 0.867
O11 0.695 -0.011 -0.384
H12 0.405 -2.724 1.335
H13 0.471 -3.722 -0.132
H14 1.456 -2.260 -0.017
H15 -1.882 -3.557 -0.380
H16 -2.183 -2.403 0.935
H17 -2.631 -1.998 -0.736
H18 -2.518 0.203 0.202
H19 -1.205 2.603 0.113
H20 2.417 1.893 -1.159
H21 2.407 4.255 -0.329
H22 0.871 3.926 0.623

N#CC/C=C/C=C\C=C/S:

Double bonds: C4=C5, C6=C7, C8=C9
Triple bond: N1#C2

C4=C5 E: C3 and C6 on opposite sides
C6=C7 Z: C5 and C8 on the same side
C8=C9 Z: C7 and S10 on the same side

atom x y z
N1 0.430 -3.348 1.902
C2 -0.139 -2.485 2.422
C3 -0.854 -1.376 3.048
C4 -0.929 -0.154 2.175
C5 -0.412 -0.052 0.945
C6 -0.516 1.154 0.151
C7 -0.013 1.325 -1.092
C8 0.717 0.339 -1.856
C9 1.194 0.547 -3.097
S10 0.995 2.051 -3.977
H11 -0.356 -1.140 3.991
H12 -1.857 -1.720 3.307
H13 -1.451 0.689 2.612
H14 0.106 -0.906 0.524
H15 -1.044 1.984 0.605
H16 -0.170 2.289 -1.563
H17 0.901 -0.633 -1.420
H18 1.731 -0.233 -3.613
H19 1.669 1.664 -5.061

O[C@H](C[C@@H]1CO1)c1cccs1:

Aromatic bonds: C7:C8, C7:S11, C8:C9, C9:C10, C10:S11

C2 [C@H]: H13, C3, C7 anticlockwise seen from O1

atom x y z
O1 0.227 0.736 -2.044
C2 0.469 1.140 -0.712
C3 1.634 0.351 -0.105
C4 1.283 -1.094 0.105
C5 2.163 -2.172 -0.334
O6 0.999 -1.839 -1.098
C7 -0.783 1.016 0.121
C8 -1.991 0.509 -0.259
C9 -2.950 0.515 0.794
C10 -2.450 1.026 1.955
S11 -0.812 1.503 1.775
H12 0.354 -0.219 -2.085
H13 0.756 2.191 -0.766
H14 1.917 0.790 0.854
H15 2.485 0.435 -0.782
H16 0.579 -1.305 0.902
H17 2.113 -3.136 0.154
H18 3.104 -1.922 -0.807
H19 -2.178 0.158 -1.261
H20 -3.963 0.158 0.692
H21 -2.949 1.155 2.900

C=C[C@H](OC/C=C/C=O)[S@@](C)=O:

Double bonds: C1=C2, C6=C7, C8=O9, S10=O12

C3 [C@H]: H16, O4, S10 anticlockwise seen from C2
C6=C7 E: C5 and C8 on opposite sides

atom x y z
C1 0.570 2.754 -0.457
C2 0.219 1.787 0.389
C3 0.657 0.372 0.243
O4 -0.299 -0.486 0.799
C5 -0.358 -1.767 0.185
C6 -1.158 -1.766 -1.075
C7 -1.806 -0.715 -1.589
C8 -2.549 -0.853 -2.845
O9 -3.150 0.052 -3.381
S10 2.308 0.135 1.064
C11 1.767 0.521 2.730
O12 2.567 -1.328 1.047
H13 0.259 3.775 -0.302
H14 1.178 2.545 -1.328
H15 -0.396 1.997 1.256
H16 0.864 0.123 -0.801
H17 0.648 -2.149 0.006
H18 -0.825 -2.429 0.915
H19 -1.198 -2.716 -1.603
H20 -1.809 0.254 -1.108
H21 -2.532 -1.864 -3.293
H22 2.606 0.275 3.376
H23 1.534 1.581 2.806
H24 0.906 -0.098 2.967

C=CCC[C@](O)(F)C#N:

Double bond: C1=C2
Triple bond: C8#N9

atom x y z
C1 -0.275 3.004 -0.071
C2 0.517 1.976 0.225
C3 0.411 0.621 -0.404
C4 0.098 -0.446 0.641
C5 0.065 -1.847 0.075
O6 -0.180 -2.730 1.097
F7 1.285 -2.138 -0.507
C8 -0.945 -1.991 -1.011
N9 -1.755 -2.100 -1.828
H10 -0.156 3.962 0.414
H11 -1.057 2.914 -0.813
H12 1.292 2.101 0.974
H13 -0.364 0.634 -1.172
H14 1.354 0.369 -0.893
H15 0.856 -0.460 1.425
H16 -0.866 -0.254 1.112
H17 -0.278 -3.616 0.736

CC[C@](O)(C[SiH3])OC:

atom x y z
C1 -1.473 1.843 -0.173
C2 -1.531 0.349 -0.450
C3 -0.268 -0.406 -0.056
O4 -0.475 -1.725 -0.513
C5 0.015 -0.384 1.442
Si6 1.702 -1.085 1.876
O7 0.902 0.143 -0.640
C8 0.897 0.225 -2.055
H9 -2.363 2.335 -0.564
H10 -1.428 2.052 0.894
H11 -0.600 2.298 -0.637
H12 -1.710 0.164 -1.510
H13 -2.362 -0.111 0.084
H14 0.275 -2.254 -0.227
H15 -0.018 0.644 1.807
H16 -0.772 -0.939 1.952
H17 1.708 -1.474 3.302
H18 2.790 -0.123 1.646
H19 1.965 -2.308 1.081
H20 1.917 0.453 -2.350
H21 0.590 -0.719 -2.503
H22 0.239 1.022 -2.406